**Calculated dissociation curves (isolated molecules, molecules kept rigid in the shapes that they have in contact, zero with the same shapes far apart, ±0.1 kcal/mol)**

**COC/C=N/N and thiophene, c1ccsc1, N···S**

distance (Å): interaction energy (kcal/mol)
- 3.35: -2.5
- 3.55: -4.7
- 3.75: -5.2
- 3.95: -4.9
- 4.15: -4.3
- 4.45: -3.3
- 4.75: -2.5
- 5.25: -1.5
- 5.75: -0.9
- 6.75: -0.4
- 7.75: -0.2
- 9.75: -0.1

**NC(=S)NCCl and phenol, Oc1ccccc1, Cl···H**

- 2.00: -7.7
- 2.20: -11.5
- 2.40: -12.4
- 2.60: -11.8
- 2.80: -10.7
- 3.10: -8.7
- 3.40: -6.8
- 3.90: -4.4
- 4.40: -2.9
- 5.40: -1.2
- 6.40: -0.5
- 8.40: -0.1